Geometry, calculated (gas phase, Å, at the energy minimum)

N#CCCC(=O)/C=C(/O)c1ccccc1, C12H11NO2:

26
C12H11NO2
N -0.008 -3.388 0.321
C 0.911 -2.767 0.650
C 2.044 -1.939 1.064
C 1.876 -0.490 0.614
C 2.080 -0.335 -0.887
O 2.813 -1.114 -1.470
C 1.536 0.831 -1.599
C 0.352 1.441 -1.404
O 0.110 2.577 -2.115
C -0.752 0.990 -0.536
C -1.404 1.903 0.299
C -2.448 1.481 1.111
C -2.852 0.148 1.092
C -2.213 -0.761 0.257
C -1.173 -0.340 -0.563
H 2.125 -1.994 2.149
H 2.949 -2.355 0.626
H 2.664 0.111 1.074
H 0.929 -0.076 0.945
H 2.159 1.200 -2.402
H -0.829 2.776 -2.068
H -1.071 2.932 0.332
H -2.939 2.187 1.765
H -3.662 -0.178 1.727
H -2.512 -1.799 0.241
H -0.685 -1.044 -1.222

Rotational constants (GHz): 0.766, 0.554, 0.368

N#CCCC(=O)/C=C(\O)c1ccccc1, C12H11NO2:

26
C12H11NO2
N -1.612 -6.278 0.575
C -0.882 -5.399 0.756
C 0.013 -4.263 0.966
C -0.591 -2.982 0.406
C 0.318 -1.793 0.616
O 1.382 -1.935 1.236
C -0.107 -0.530 0.078
C 0.665 0.589 0.233
O 1.814 0.551 0.892
C 0.308 1.920 -0.286
C -0.659 2.077 -1.282
C -0.980 3.342 -1.752
C -0.340 4.464 -1.232
C 0.627 4.313 -0.245
C 0.955 3.047 0.224
H 0.211 -4.157 2.031
H 0.969 -4.472 0.490
H -1.551 -2.769 0.882
H -0.796 -3.084 -0.660
H -1.055 -0.469 -0.429
H 1.929 -0.389 1.191
H -1.146 1.213 -1.709
H -1.722 3.453 -2.529
H -0.590 5.448 -1.600
H 1.129 5.180 0.159
H 1.708 2.923 0.987

Rotational constants (GHz): 1.934, 0.214, 0.194